# Calculated conformers (isolated molecules, atoms numbered as in the SMILES, hydrogens last, machine-learned potential, ±0.4 kJ/mol)

## O=C(O)c1cccc(C(=O)CO)c1

| conformer | shape | ΔE (kJ/mol) |
| --- | --- | --- |
| 1 | O1-C2-O3-H14 0°; O1-C2-C4-C5 -180°; C7-C8-C9-O10 0°; C8-C9-C11-O12 -180°; C9-C11-O12-H20 0°; hydrogen bond O12-H···O10 2.00 Å | 0.00 |
| 2 | O1-C2-O3-H14 0°; O1-C2-C4-C5 0°; C7-C8-C9-O10 0°; C8-C9-C11-O12 180°; C9-C11-O12-H20 0°; hydrogen bond O12-H···O10 1.99 Å | 0.34 |
| 3 | O1-C2-O3-H14 0°; O1-C2-C4-C5 0°; C7-C8-C9-O10 -178°; C8-C9-C11-O12 179°; C9-C11-O12-H20 1°; hydrogen bond O12-H···O10 1.99 Å | 1.85 |
| 4 | O1-C2-O3-H14 0°; O1-C2-C4-C5 -180°; C7-C8-C9-O10 180°; C8-C9-C11-O12 179°; C9-C11-O12-H20 1°; hydrogen bond O12-H···O10 1.99 Å | 3.51 |

## C#CCc1ccc([S@@](C)=O)o1

| conformer | shape | ΔE (kJ/mol) |
| --- | --- | --- |
| 1 | C2-C3-C4-C5 0°; C6-C7-S8-C9 134° | 0.00 |
| 2 | C2-C3-C4-C5 -1°; C6-C7-S8-C9 -118° | 0.42 |
| 3 | C2-C3-C4-C5 -115°; C6-C7-S8-C9 135° | 2.92 |

19
C#CCc1ccc([S@@](C)=O)o1 conformer 1, 0.00 kJ/mol
C 0.891 4.155 -1.005
C 0.645 2.996 -1.219
C 0.348 1.589 -1.472
C 0.334 0.786 -0.217
C 0.529 1.084 1.092
C 0.395 -0.149 1.804
C 0.118 -1.095 0.870
S -0.066 -2.836 1.063
C -1.563 -2.982 0.079
O 0.995 -3.529 0.303
O 0.078 -0.540 -0.376
H 1.111 5.178 -0.829
H -0.620 1.502 -1.970
H 1.091 1.173 -2.155
H 0.747 2.060 1.488
H 0.495 -0.319 2.862
H -1.807 -4.041 0.056
H -2.362 -2.414 0.552
H -1.358 -2.618 -0.925

19
C#CCc1ccc([S@@](C)=O)o1 conformer 2, 0.42 kJ/mol
C -0.486 4.257 1.019
C 0.163 3.281 0.744
C 0.944 2.095 0.406
C 0.079 0.967 -0.039
C -1.258 0.801 -0.179
C -1.456 -0.539 -0.655
C -0.217 -1.073 -0.753
S 0.288 -2.651 -1.372
C 1.002 -3.240 0.169
O -0.968 -3.398 -1.590
O 0.743 -0.176 -0.392
H -1.053 5.121 1.263
H 1.657 2.340 -0.385
H 1.532 1.785 1.273
H -2.006 1.544 0.029
H -2.375 -1.044 -0.896
H 1.410 -4.228 -0.028
H 0.209 -3.288 0.912
H 1.792 -2.555 0.473

19
C#CCc1ccc([S@@](C)=O)o1 conformer 3, 2.92 kJ/mol
C 1.655 0.383 -3.137
C 1.878 0.637 -1.981
C 2.137 0.944 -0.573
C 0.899 0.927 0.255
C 0.229 1.890 0.940
C -0.894 1.242 1.544
C -0.820 -0.061 1.168
S -1.837 -1.421 1.637
C -2.030 -2.093 -0.019
O -1.028 -2.401 2.391
O 0.273 -0.272 0.381
H 1.461 0.158 -4.156
H 2.851 0.224 -0.172
H 2.589 1.932 -0.489
H 0.503 2.927 1.006
H -1.650 1.674 2.175
H -2.633 -2.991 0.088
H -2.537 -1.363 -0.647
H -1.047 -2.337 -0.413

## CS(=O)(=O)OCC(=O)OCC1CC1

| conformer | shape | ΔE (kJ/mol) |
| --- | --- | --- |
| 1 | C1-S2-O5-C6 116°; S2-O5-C6-C7 -78°; O5-C6-C7-O8 -3°; C6-C7-O9-C10 -177°; C7-O9-C10-C11 95° | 0.00 |
| 2 | C1-S2-O5-C6 -114°; S2-O5-C6-C7 80°; O5-C6-C7-O8 2°; C6-C7-O9-C10 -179°; C7-O9-C10-C11 95° | 0.44 |
| 3 | C1-S2-O5-C6 -115°; S2-O5-C6-C7 80°; O5-C6-C7-O8 1°; C6-C7-O9-C10 -179°; C7-O9-C10-C11 79° | 0.72 |
| 4 | C1-S2-O5-C6 115°; S2-O5-C6-C7 -79°; O5-C6-C7-O8 -2°; C6-C7-O9-C10 -179°; C7-O9-C10-C11 176° | 1.30 |
| 5 | C1-S2-O5-C6 116°; S2-O5-C6-C7 -76°; O5-C6-C7-O8 -8°; C6-C7-O9-C10 -179°; C7-O9-C10-C11 98° | 4.21 |

## CS(=O)(=O)[C@@H]1CCC[C@@H](F)N1

| conformer | shape | ΔE (kJ/mol) |
| --- | --- | --- |
| 1 | C1-S2-C5-C6 59°; S2 on C5 equatorial; F10 on C9 axial | 0.00 |
| 2 | C1-S2-C5-C6 -77°; S2 on C5 equatorial; F10 on C9 axial | 8.87 |
| 3 | C1-S2-C5-C6 176°; S2 on C5 equatorial; F10 on C9 axial | 14.98 |
| 4 | C1-S2-C5-C6 -179° | 21.02 |
| 5 | C1-S2-C5-C6 -175°; S2 on C5 axial; F10 on C9 equatorial | 25.43 |

## O[C@@H]([C@@H](CC[C@@H]1CCCN1)n1ncnn1)C(F)(F)F

| conformer | shape | ΔE (kJ/mol) |
| --- | --- | --- |
| 1 | H20-O1-C2-C3 -46°; O1-C2-C3-C4 -59°; C2-C3-C4-C5 -180°; C3-C4-C5-C6 55°; C4-C5-C6-C7 171°; hydrogen bond O1-H···N12 2.07 Å | 0.00 |
| 2 | H20-O1-C2-C3 -49°; O1-C2-C3-C4 -55°; C2-C3-C4-C5 -56°; C3-C4-C5-C6 -63°; C4-C5-C6-C7 -170°; hydrogen bond O1-H···N15 2.11 Å | 1.96 |
| 3 | H20-O1-C2-C3 -44°; O1-C2-C3-C4 -60°; C2-C3-C4-C5 -178°; C3-C4-C5-C6 179°; C4-C5-C6-C7 -178°; hydrogen bond O1-H···N12 2.05 Å | 5.84 |
| 4 | H20-O1-C2-C3 -47°; O1-C2-C3-C4 -56°; C2-C3-C4-C5 -60°; C3-C4-C5-C6 -173°; C4-C5-C6-C7 -176°; hydrogen bond O1-H···N15 2.07 Å | 9.48 |
| 5 | H20-O1-C2-C3 173°; O1-C2-C3-C4 176°; C2-C3-C4-C5 174°; C3-C4-C5-C6 56°; C4-C5-C6-C7 172° | 11.23 |

## O[C@@H]([C@H](CC[C@H]1CCCN1)n1ncnn1)C(F)(F)F

| conformer | shape | ΔE (kJ/mol) |
| --- | --- | --- |
| 1 | H20-O1-C2-C3 -63°; O1-C2-C3-C4 33°; C2-C3-C4-C5 72°; C3-C4-C5-C6 -124°; C4-C5-C6-C7 -65°; hydrogen bond O1-H···N10 1.78 Å | 0.00 |
| 2 | H20-O1-C2-C3 -180°; O1-C2-C3-C4 -56°; C2-C3-C4-C5 179°; C3-C4-C5-C6 179°; C4-C5-C6-C7 64° | 5.57 |
| 3 | H20-O1-C2-C3 -46°; O1-C2-C3-C4 -166°; C2-C3-C4-C5 162°; C3-C4-C5-C6 177°; C4-C5-C6-C7 180°; hydrogen bond O1-H···N12 2.06 Å | 7.42 |
| 4 | H20-O1-C2-C3 -179°; O1-C2-C3-C4 -55°; C2-C3-C4-C5 174°; C3-C4-C5-C6 83°; C4-C5-C6-C7 62° | 7.79 |
| 5 | H20-O1-C2-C3 63°; O1-C2-C3-C4 60°; C2-C3-C4-C5 -51°; C3-C4-C5-C6 -60°; C4-C5-C6-C7 -165°; hydrogen bond O1-H···N12 2.05 Å | 11.36 |